## Bonds broken and formed (computed, isolated molecules, 298.15 K, bond dissociation enthalpies in kJ/mol, from a machine-learned potential, ±2 kJ/mol)

CSc1nccc(O)n1 + methane, C → COc1ccnc(SC)n1 + hydrogen, [H][H]: ΔH 99 kJ/mol
  broken: O-H in CSc1nccc(O)n1 423, C-H in methane, C 438
  formed: O-C in COc1ccnc(SC)n1 327, H-H in hydrogen, [H][H] 435